Computed conformers (gas phase, atoms numbered as in the SMILES, hydrogens last, ±0.004 eV):

C=C[C@@H](CN)CO:

| conformer | shape | ΔE (eV) |
| --- | --- | --- |
| 1 | C1-C2-C3-C4 117°; C2-C3-C4-N5 -178°; C3-C4-N5-H14 71°; C2-C3-C6-O7 172°; C3-C6-O7-H18 47°; hydrogen bond O7-H···N5 1.96 Å | 0.000 |
| 2 | C1-C2-C3-C4 -119°; C2-C3-C4-N5 65°; C3-C4-N5-H14 177°; C2-C3-C6-O7 -64°; C3-C6-O7-H18 -39°; hydrogen bond O7-H···N5 1.96 Å | 0.006 |
| 3 | C1-C2-C3-C4 104°; C2-C3-C4-N5 62°; C3-C4-N5-H14 171°; C2-C3-C6-O7 -57°; C3-C6-O7-H18 -46°; hydrogen bond O7-H···N5 1.99 Å | 0.015 |
| 4 | C1-C2-C3-C4 112°; C2-C3-C4-N5 164°; C3-C4-N5-H14 63°; C2-C3-C6-O7 -76°; C3-C6-O7-H18 -72°; hydrogen bond O7-H···N5 2.27 Å | 0.063 |
| 5 | C1-C2-C3-C4 125°; C2-C3-C4-N5 -62°; C3-C4-N5-H14 -60°; C2-C3-C6-O7 63°; C3-C6-O7-H18 -49° | 0.074 |

C=C[C@@H](CO)CBr:

| conformer | shape | ΔE (eV) |
| --- | --- | --- |
| 1 | C1-C2-C3-C4 116°; C2-C3-C4-O5 -178°; C3-C4-O5-H14 -171°; C2-C3-C6-Br7 -62° | 0.000 |
| 2 | C1-C2-C3-C4 108°; C2-C3-C4-O5 -63°; C3-C4-O5-H14 51°; C2-C3-C6-Br7 174° | 0.003 |
| 3 | C1-C2-C3-C4 105°; C2-C3-C4-O5 -64°; C3-C4-O5-H14 55°; C2-C3-C6-Br7 -63° | 0.004 |
| 4 | C1-C2-C3-C4 -107°; C2-C3-C4-O5 64°; C3-C4-O5-H14 -58°; C2-C3-C6-Br7 169° | 0.004 |
| 5 | C1-C2-C3-C4 -126°; C2-C3-C4-O5 -180°; C3-C4-O5-H14 -85°; C2-C3-C6-Br7 -75° | 0.028 |

C=C[C@@H](CO)CC(F)F:

| conformer | shape | ΔE (eV) |
| --- | --- | --- |
| 1 | C1-C2-C3-C4 109°; C2-C3-C4-O5 -63°; C3-C4-O5-H16 51°; C2-C3-C6-C7 64°; C3-C6-C7-F8 -179° | 0.000 |
| 2 | C1-C2-C3-C4 123°; C2-C3-C4-O5 64°; C3-C4-O5-H16 -177°; C2-C3-C6-C7 66°; C3-C6-C7-F8 63° | 0.030 |
| 3 | C1-C2-C3-C4 100°; C2-C3-C4-O5 -62°; C3-C4-O5-H16 52°; C2-C3-C6-C7 62°; C3-C6-C7-F8 -74° | 0.046 |
| 4 | C1-C2-C3-C4 116°; C2-C3-C4-O5 63°; C3-C4-O5-H16 -80°; C2-C3-C6-C7 63°; C3-C6-C7-F8 -180° | 0.048 |
| 5 | C1-C2-C3-C4 122°; C2-C3-C4-O5 71°; C3-C4-O5-H16 -170°; C2-C3-C6-C7 -174°; C3-C6-C7-F8 -56° | 0.056 |

C=C[C@@H](CO)CCF:

| conformer | shape | ΔE (eV) |
| --- | --- | --- |
| 1 | C1-C2-C3-C4 106°; C2-C3-C4-O5 -62°; C3-C4-O5-H15 50°; C2-C3-C6-C7 63°; C3-C6-C7-F8 177° | 0.000 |
| 2 | C1-C2-C3-C4 121°; C2-C3-C4-O5 -179°; C3-C4-O5-H15 66°; C2-C3-C6-C7 68°; C3-C6-C7-F8 63° | 0.021 |
| 3 | C1-C2-C3-C4 116°; C2-C3-C4-O5 -165°; C3-C4-O5-H15 -77°; C2-C3-C6-C7 175°; C3-C6-C7-F8 79° | 0.034 |
| 4 | C1-C2-C3-C4 128°; C2-C3-C4-O5 52°; C3-C4-O5-H15 75°; C2-C3-C6-C7 -62°; C3-C6-C7-F8 -76° | 0.053 |
| 5 | C1-C2-C3-C4 -7°; C2-C3-C4-O5 59°; C3-C4-O5-H15 69°; C2-C3-C6-C7 -65°; C3-C6-C7-F8 -80° | 0.067 |

C=C[C@@H](CO)COC(F)(F)F:

| conformer | shape | ΔE (eV) |
| --- | --- | --- |
| 1 | C1-C2-C3-C4 -107°; C2-C3-C4-O5 64°; C3-C4-O5-H18 -58°; C2-C3-C6-O7 171°; C3-C6-O7-C8 176° | 0.000 |
| 2 | C1-C2-C3-C4 117°; C2-C3-C4-O5 -178°; C3-C4-O5-H18 -176°; C2-C3-C6-O7 -62°; C3-C6-O7-C8 179° | 0.001 |
| 3 | C1-C2-C3-C4 107°; C2-C3-C4-O5 -64°; C3-C4-O5-H18 53°; C2-C3-C6-O7 178°; C3-C6-O7-C8 -178° | 0.002 |
| 4 | C1-C2-C3-C4 124°; C2-C3-C4-O5 -162°; C3-C4-O5-H18 -56°; C2-C3-C6-O7 -176°; C3-C6-O7-C8 -179°; hydrogen bond O5-H···O7 2.08 Å | 0.024 |
| 5 | C1-C2-C3-C4 121°; C2-C3-C4-O5 64°; C3-C4-O5-H18 -176°; C2-C3-C6-O7 67°; C3-C6-O7-C8 -176° | 0.045 |

C=C[C@@H](CO)CS(C)(=O)=O:

| conformer | shape | ΔE (eV) |
| --- | --- | --- |
| 1 | C1-C2-C3-C4 117°; C2-C3-C4-O5 -163°; C3-C4-O5-H17 -81°; C2-C3-C6-S7 180°; C3-C6-S7-C8 -51°; hydrogen bond O5-H···O10 1.89 Å | 0.000 |
| 2 | C1-C2-C3-C4 -122°; C2-C3-C4-O5 77°; C3-C4-O5-H17 89°; C2-C3-C6-S7 -180°; C3-C6-S7-C8 -169°; hydrogen bond O5-H···O9 2.09 Å | 0.009 |
| 3 | C1-C2-C3-C4 -13°; C2-C3-C4-O5 -161°; C3-C4-O5-H17 -83°; C2-C3-C6-S7 176°; C3-C6-S7-C8 -50°; hydrogen bond O5-H···O9 1.90 Å | 0.039 |
| 4 | C1-C2-C3-C4 3°; C2-C3-C4-O5 179°; C3-C4-O5-H17 -87°; C2-C3-C6-S7 -81°; C3-C6-S7-C8 57°; hydrogen bond O5-H···O10 2.03 Å | 0.047 |
| 5 | C1-C2-C3-C4 112°; C2-C3-C4-O5 166°; C3-C4-O5-H17 42°; C2-C3-C6-S7 136°; C3-C6-S7-C8 -73°; hydrogen bond O5-H···O10 2.03 Å | 0.059 |